**Computed bond lengths and angles of C=C(C)/C=C/OCC(=C)NC(C)=O (isolated molecules, atoms numbered as in the SMILES, hydrogens last)**

bond: length (Å)
C1=C2: 1.342
C2-C3: 1.501
C2-C4: 1.457
C4=C5: 1.337
C5-O6: 1.363
O6-C7: 1.426
C7-C8: 1.498
C8=C9: 1.336
C8-N10: 1.400
N10-C11: 1.371
C11-C12: 1.510
C11=O13: 1.214
C1-H14: 1.081
C1-H15: 1.081
C3-H16: 1.091
C3-H17: 1.087
C3-H18: 1.091
C4-H19: 1.083
C5-H20: 1.084
C7-H21: 1.096
C7-H22: 1.090
C9-H23: 1.075
C9-H24: 1.080
N10-H25: 1.005
C12-H26: 1.086
C12-H27: 1.089
C12-H28: 1.088

angle: value (degrees)
C1-C2-C3: 121.2
C1-C2-C4: 120.0
C3-C2-C4: 118.7
C2-C4-C5: 123.8
C4-C5-O6: 121.2
C5-O6-C7: 114.1
O6-C7-C8: 108.7
C7-C8-C9: 121.5
C7-C8-N10: 111.9
C9-C8-N10: 126.5
C8-N10-C11: 127.3
N10-C11-C12: 114.5
N10-C11-O13: 123.4
C12-C11-O13: 122.0